Bonds broken and formed, calculated (isolated molecules, 298.15 K, bond dissociation enthalpies in kJ/mol, ±2 kJ/mol)

CN(C)c1cncs1 + Cl -> CCl + CNc1cncs1: ΔH 13.0 kJ/mol
  broken: C-N in CN(C)c1cncs1 263.8, Cl-H in Cl 431.1
  formed: C-Cl in CCl 349.7, N-H in CNc1cncs1 332.2

COC(=O)c1cncs1 + C -> COC + O=Cc1cncs1: ΔH 126.5 kJ/mol
  broken: O-C in COC(=O)c1cncs1 416.2, C-H in C 438.0
  formed: O-C in COC 349.5, C-H in O=Cc1cncs1 378.2